Isomers (computed, isolated molecules, 298.15 K):

C10H9Cl (±0.5 kcal/mol)

| isomer | enthalpy above the lowest of these (kcal/mol) |
| --- | --- |
| Clc1ccc([C@@H]2[C@@H]3C[C@@H]32)cc1 | 27.3 |
| Clc1ccc(C2=CCC2)cc1 | 6.5 |
| Cc1ccc(CC#CCl)cc1 | 22.4 |
| Cc1ccc(C2=C[C@@H]2Cl)cc1 | 23.3 |
| Clc1ccc([C@@H]2C=CC2)cc1 | 11.7 |
| CC#CCc1ccc(Cl)cc1 | 13.0 |
| C=CC(=C)c1ccc(Cl)cc1 | 0.0 |
| ClC1=C[C@@H](c2ccccc2)C1 | 8.9 |

C16H25N3O (±0.3 kcal/mol)

| isomer | enthalpy above the lowest of these (kcal/mol) |
| --- | --- |
| CN(c1ccc(O)cc1)[C@@H]1CNC[C@@H]2CCCCN[C@H]21 | 0.0 |
| CN(c1ccc(O)cc1)[C@@H]1CNC[C@H]2CCCCN[C@H]21 | 5.3 |
| CN(c1ccc(O)cc1)[C@@H]1CNC[C@@H]2CCCCN[C@@H]21 | 2.3 |
| CN(c1ccc(O)cc1)[C@@H]1CNC[C@H]2CCCCN[C@@H]21 | 3.8 |

C12H16S (±0.6 kcal/mol)

| isomer | enthalpy above the lowest of these (kcal/mol) |
| --- | --- |
| CCc1cc(SC)cc(C2CC2)c1 | 22.6 |
| C[C@@H](c1ccccc1)[C@@H]1CCSC1 | 0.0 |
| CC(C)c1ccc(C2CC2)c(S)c1 | 19.3 |

C9H13NOSi (±0.2 kcal/mol)

| isomer | enthalpy above the lowest of these (kcal/mol) |
| --- | --- |
| C=C/C=C(\C#N)C(=O)[Si](C)(C)C | 0.0 |
| C=C/C=C(/C#N)C(=O)[Si](C)(C)C | 2.7 |